Conformers (computed, isolated molecules, atoms numbered as in the SMILES, hydrogens last, ±0.4 kJ/mol)

**COc1cccc(OCCC=O)c1**

conformer: shape | ΔE (kJ/mol)
1: C1-O2-C3-C4 1°; C6-C7-O8-C9 180°; C7-O8-C9-C10 180°; O8-C9-C10-C11 -180°; C9-C10-C11-O12 -1° | 0.0
2: C1-O2-C3-C4 1°; C6-C7-O8-C9 1°; C7-O8-C9-C10 179°; O8-C9-C10-C11 180°; C9-C10-C11-O12 0° | 1.4
3: C1-O2-C3-C4 179°; C6-C7-O8-C9 179°; C7-O8-C9-C10 -180°; O8-C9-C10-C11 179°; C9-C10-C11-O12 0° | 1.8
4: C1-O2-C3-C4 -180°; C6-C7-O8-C9 -1°; C7-O8-C9-C10 -178°; O8-C9-C10-C11 74°; C9-C10-C11-O12 15° | 2.4
5: C1-O2-C3-C4 -1°; C6-C7-O8-C9 180°; C7-O8-C9-C10 178°; O8-C9-C10-C11 -74°; C9-C10-C11-O12 -15° | 2.4

**COc1cccc([P@@](C)CC(=O)N[C@@H]2CCc3ccccc32)c1**

1: C1-O2-C3-C4 176°; C6-C7-P8-C9 97°; C7-P8-C10-C11 56°; P8-C10-C11-O12 -133°; C10-C11-N13-C14 -167° | 0.0
2: C1-O2-C3-C4 179°; C6-C7-P8-C9 135°; C7-P8-C10-C11 74°; P8-C10-C11-O12 111°; C10-C11-N13-C14 177° | 2.1
3: C1-O2-C3-C4 177°; C6-C7-P8-C9 -24°; C7-P8-C10-C11 61°; P8-C10-C11-O12 64°; C10-C11-N13-C14 180° | 3.1
4: C1-O2-C3-C4 -178°; C6-C7-P8-C9 180°; C7-P8-C10-C11 -50°; P8-C10-C11-O12 -85°; C10-C11-N13-C14 -176° | 4.8
5: C1-O2-C3-C4 -2°; C6-C7-P8-C9 141°; C7-P8-C10-C11 71°; P8-C10-C11-O12 93°; C10-C11-N13-C14 174° | 8.8

**COc1cccc([P@@](C)CC(=O)N[C@H]2CCc3ccccc32)c1**

1: C1-O2-C3-C4 -180°; C6-C7-P8-C9 170°; C7-P8-C10-C11 -44°; P8-C10-C11-O12 -75°; C10-C11-N13-C14 -178° | 0.0
2: C1-O2-C3-C4 2°; C6-C7-P8-C9 -179°; C7-P8-C10-C11 -53°; P8-C10-C11-O12 -83°; C10-C11-N13-C14 -175° | 1.1
3: C1-O2-C3-C4 6°; C6-C7-P8-C9 129°; C7-P8-C10-C11 71°; P8-C10-C11-O12 90°; C10-C11-N13-C14 172° | 8.1
4: C1-O2-C3-C4 1°; C6-C7-P8-C9 112°; C7-P8-C10-C11 53°; P8-C10-C11-O12 -132°; C10-C11-N13-C14 -172° | 11.7
5: C1-O2-C3-C4 1°; C6-C7-P8-C9 137°; C7-P8-C10-C11 -169°; P8-C10-C11-O12 105°; C10-C11-N13-C14 172° | 14.9

**COc1cccc(S(N)(=O)=O)c1/C=N/O**

1: C1-O2-C3-C4 3°; C6-C7-S8-N9 112°; C7-S8-N9-H22 57°; C7-C12-C13-N14 45°; C13-N14-O15-H25 176°; hydrogen bond N9-H···N14 2.06 Å | 0.0
2: C1-O2-C3-C4 1°; C6-C7-S8-N9 108°; C7-S8-N9-H22 81°; C7-C12-C13-N14 42°; C13-N14-O15-H25 179°; hydrogen bond N9-H···N14 2.15 Å | 6.8
3: C1-O2-C3-C4 -95°; C6-C7-S8-N9 109°; C7-S8-N9-H22 -148°; C7-C12-C13-N14 42°; C13-N14-O15-H25 178°; hydrogen bond N9-H···N14 2.17 Å | 17.3

**COc1cccc(SC)c1C(C)(C)C**

1: C1-O2-C3-C4 1°; C6-C7-S8-C9 68°; C7-C10-C11-C12 -176° | 0.0
2: C1-O2-C3-C4 0°; C6-C7-S8-C9 94°; C7-C10-C11-C12 116° | 1.6
3: C1-O2-C3-C4 -79°; C6-C7-S8-C9 68°; C7-C10-C11-C12 -56° | 5.0

**COc1cccc([N+](=O)[O-])c1OC[C@@](C)(NO)Oc1nc(S)no1**

1: C1-O2-C3-C4 -2°; C6-C7-N8-O9 111°; C7-C11-O12-C13 128°; C11-O12-C13-C14 -153°; O12-C13-C14-C15 -62°; hydrogen bond N16-H···N20 2.21 Å; hydrogen bond O17-H···O9 1.99 Å | 0.0
2: C1-O2-C3-C4 -5°; C6-C7-N8-O9 -150°; C7-C11-O12-C13 63°; C11-O12-C13-C14 101°; O12-C13-C14-C15 53°; hydrogen bond N16-H···N20 2.26 Å | 0.5
3: C1-O2-C3-C4 111°; C6-C7-N8-O9 28°; C7-C11-O12-C13 116°; C11-O12-C13-C14 -94°; O12-C13-C14-C15 -180°; hydrogen bond N16-H···O10 2.19 Å | 6.9
4: C1-O2-C3-C4 6°; C6-C7-N8-O9 41°; C7-C11-O12-C13 -108°; C11-O12-C13-C14 -156°; O12-C13-C14-C15 -63° | 13.0
5: C1-O2-C3-C4 3°; C6-C7-N8-O9 -40°; C7-C11-O12-C13 108°; C11-O12-C13-C14 162°; O12-C13-C14-C15 48° | 16.0